Enthalpies of isomers (calculated, gas phase, 298.15 K):

C13H24ClNO (±0.03 eV)

isomer,enthalpy above the lowest of these (eV)
CN(C)[C@@H]1O[C@@H]2CCCC[C@@H]2[C@H]1CCCCl,0.000
CN(C)[C@@H]1CCC[C@@H]2CC[C@H](Cl)OCC[C@H]21,0.472

C7H12S (±0.016 eV)

isomer,enthalpy above the lowest of these (eV)
CC(C)/C=C/C=C\S,0.000
C=C(C)[C@@H]1C[C@H]1SC,0.494

C13H19FO2 (±0.011 eV)

isomer,enthalpy above the lowest of these (eV)
CC[C@@H](CO)C[C@@H](CO)c1cccc(F)c1,0.000
CC[C@@H](CO)C[C@H](CO)c1cccc(F)c1,0.017

C7H11NO3S (±0.01 eV)

isomer,enthalpy above the lowest of these (eV)
CS[C@@H]1CCC(=O)[C@@H]([N+](=O)[O-])C1,0.000
CS[C@@H]1CCC(=O)[C@H]([N+](=O)[O-])C1,0.018